**Deprotonation enthalpies of CN(C)CC(=O)Nc1cccc(S)c1, computed (isolated molecules, 298.15 K, ±2 kJ/mol)**

| ion formed | atom | deprotonation enthalpy (kJ/mol) |
| --- | --- | --- |
| CN(C)CC(=O)Nc1cccc([S-])c1 | S | 1412.6 |
| CN(C)CC(=O)[N-]c1cccc(S)c1 | N | 1451.7 |
| CN(C)[CH-]C(=O)Nc1cccc(S)c1 | C | 1520.3 |